Geometry and vibrations, calculated (isolated molecules, Å, at the energy minimum)

C[C@@H]1NC(=O)[C@H]1N, C4H8N2O

Harmonic vibrations (cm^-1): 78, 200, 210, 235, 284, 320, 393, 502, 538, 706, 732, 819, 874, 894, 966, 1055, 1081, 1124, 1174, 1192, 1216, 1243, 1296, 1375, 1391, 1421, 1442, 1498, 1505, 1669, 1849, 3039, 3049, 3092, 3117, 3125, 3504, 3590, 3621
Zero-point energy: 79.2 kcal/mol
Entropy at 298.15 K (vibrations below 60 cm^-1 counted as 60): 350.6 J/(mol K)
Rotational constants (GHz): 3.882, 2.438, 1.661

15
C[C@@H]1NC(=O)[C@H]1N C4H8N2O
N 0.944 -0.983 -0.536
C -1.495 -0.608 -1.060
H 1.457 -1.512 -1.222
C 1.304 -0.589 0.725
H -1.480 -0.990 -2.081
H -1.753 -1.428 -0.391
H -2.269 0.155 -0.997
H 0.105 0.818 -1.326
C -0.159 -0.020 -0.678
C 0.075 0.348 0.811
H 1.080 2.106 0.652
H 0.394 1.873 2.104
O 2.241 -0.850 1.433
H -0.699 -0.068 1.454
N 0.253 1.746 1.111

NNC(=S)Nc1ccco1, C5H7N3OS

Harmonic vibrations (cm^-1): 46, 80, 136, 142, 244, 296, 304, 332, 479, 492, 568, 596, 617, 658, 694, 724, 741, 809, 865, 876, 899, 940, 1009, 1029, 1088, 1108, 1173, 1231, 1264, 1296, 1315, 1366, 1417, 1518, 1562, 1598, 1663, 1690, 3265, 3300, 3310, 3491, 3540, 3588, 3599
Zero-point energy: 81.4 kcal/mol
Entropy at 298.15 K (vibrations below 60 cm^-1 counted as 60): 403.9 J/(mol K)
Rotational constants (GHz): 2.111, 0.747, 0.554

17
NNC(=S)Nc1ccco1 C5H7N3OS
C -0.108 -1.902 0.837
C -0.577 -2.195 2.163
S 0.847 -1.247 -2.227
H -0.031 1.367 0.033
H 0.908 1.251 -3.156
C -0.875 -1.014 2.747
H 0.223 -2.578 0.075
H -0.676 -3.168 2.610
C -0.165 -0.550 0.737
N 0.122 0.401 -0.225
H 1.038 3.283 -1.704
H -1.247 -0.730 3.713
O -0.626 0.017 1.880
N 0.794 1.373 -2.162
H -0.492 2.903 -2.184
C 0.557 0.203 -1.484
N 0.309 2.586 -1.653

C(=N/c1ccnnc1)/c1nncc2ncncc12, C11H7N7

Harmonic vibrations (cm^-1): 27, 38, 64, 103, 128, 166, 184, 244, 272, 370, 383, 399, 431, 450, 483, 505, 528, 562, 582, 616, 670, 677, 717, 764, 791, 824, 838, 846, 878, 926, 933, 940, 952, 964, 991, 993, 1008, 1019, 1064, 1071, 1113, 1147, 1176, 1208, 1235, 1294, 1307, 1336, 1344, 1370, 1387, 1395, 1417, 1450, 1474, 1478, 1583, 1589, 1610, 1612, 1643, 1693, 3148, 3176, 3186, 3190, 3197, 3204, 3204
Zero-point energy: 110.9 kcal/mol
Entropy at 298.15 K (vibrations below 60 cm^-1 counted as 60): 478.8 J/(mol K)
Rotational constants (GHz): 0.660, 0.400, 0.328

25
C(=N/c1ccnnc1)/c1nncc2ncncc12 C11H7N7
N -2.989 -1.134 0.781
N 3.220 -0.225 -1.141
C -0.904 0.695 0.587
H -0.097 -2.135 -1.432
N -2.599 -0.670 -0.443
C 0.820 -1.568 -1.354
C -2.366 -0.723 1.855
N -0.121 0.379 -2.513
C -1.597 0.170 -0.541
H 2.333 1.331 -2.128
H 0.727 1.855 3.750
C 0.234 1.517 2.849
H -2.054 0.966 -2.539
H 0.449 2.132 -0.341
C -1.250 0.542 -1.946
H -2.706 -1.124 2.801
N 0.676 2.087 1.695
C 2.173 0.337 -1.731
C 1.962 -2.106 -0.766
N 3.119 -1.460 -0.648
C 0.922 -0.280 -1.843
C -1.302 0.218 1.835
N -0.721 0.627 2.989
C 0.114 1.677 0.583
H 1.956 -3.108 -0.360